## Calculated conformers (isolated molecules, atoms numbered as in the SMILES, hydrogens last, ±0.4 kJ/mol)

### N#CN1C[C@@H](N)C[C@H](B(O)O)[C@@H]1NO

| conformer | shape | energy above the lowest (kJ/mol) |
| --- | --- | --- |
| 1 | C4-C5-N6-H18 -61°; C7-C8-B9-O10 -109°; C8-B9-O10-H23 3°; C8-B9-O11-H24 -178°; C8-C12-N13-O14 180°; hydrogen bond O14-H···N3 2.19 Å | 0.00 |
| 2 | C4-C5-N6-H18 -59°; C7-C8-B9-O10 166°; C8-B9-O10-H23 177°; C8-B9-O11-H24 175°; C8-C12-N13-O14 62° | 17.23 |
| 3 | C4-C5-N6-H18 -55°; C7-C8-B9-O10 46°; C8-B9-O10-H23 178°; C8-B9-O11-H24 -176°; C8-C12-N13-O14 165°; hydrogen bond N13-H···O11 2.26 Å | 17.83 |
| 4 | C4-C5-N6-H18 -56°; C7-C8-B9-O10 175°; C8-B9-O10-H23 178°; C8-B9-O11-H24 -3°; C8-C12-N13-O14 -180°; hydrogen bond O14-H···N3 2.21 Å | 19.77 |
| 5 | C4-C5-N6-H18 59°; C7-C8-B9-O10 -14°; C8-B9-O10-H23 177°; C8-B9-O11-H24 4°; C8-C12-N13-O14 72° | 22.27 |

### O=C(CC1CC1)Nc1cccc(S)c1

| conformer | shape | energy above the lowest (kJ/mol) |
| --- | --- | --- |
| 1 | O1-C2-C3-C4 -157°; C2-C3-C4-C5 -155°; O1-C2-N7-C8 -1°; C2-N7-C8-C9 -176°; C11-C12-S13-H26 -180° | 0.00 |
| 2 | O1-C2-C3-C4 -60°; C2-C3-C4-C5 -157°; O1-C2-N7-C8 0°; C2-N7-C8-C9 -180°; C11-C12-S13-H26 180° | 5.52 |
| 3 | O1-C2-C3-C4 87°; C2-C3-C4-C5 88°; O1-C2-N7-C8 -3°; C2-N7-C8-C9 -174°; C11-C12-S13-H26 179° | 6.02 |
| 4 | O1-C2-C3-C4 -25°; C2-C3-C4-C5 -87°; O1-C2-N7-C8 -3°; C2-N7-C8-C9 -173°; C11-C12-S13-H26 -179° | 6.18 |
| 5 | O1-C2-C3-C4 -31°; C2-C3-C4-C5 -88°; O1-C2-N7-C8 -3°; C2-N7-C8-C9 8°; C11-C12-S13-H26 6° | 7.99 |

### FC(F)CC(=S)OCc1ccncc1

| conformer | shape | energy above the lowest (kJ/mol) |
| --- | --- | --- |
| 1 | F1-C2-C4-C5 64°; C2-C4-C5-S6 71°; C4-C5-O7-C8 176°; C5-O7-C8-C9 -77°; O7-C8-C9-C10 149° | 0.00 |
| 2 | F1-C2-C4-C5 180°; C2-C4-C5-S6 -76°; C4-C5-O7-C8 -176°; C5-O7-C8-C9 172°; O7-C8-C9-C10 153° | 1.98 |
| 3 | F1-C2-C4-C5 65°; C2-C4-C5-S6 56°; C4-C5-O7-C8 -179°; C5-O7-C8-C9 80°; O7-C8-C9-C10 48° | 2.91 |
| 4 | F1-C2-C4-C5 -64°; C2-C4-C5-S6 -63°; C4-C5-O7-C8 -179°; C5-O7-C8-C9 -177°; O7-C8-C9-C10 -144° | 3.05 |
| 5 | F1-C2-C4-C5 62°; C2-C4-C5-S6 -126°; C4-C5-O7-C8 -179°; C5-O7-C8-C9 -178°; O7-C8-C9-C10 85° | 4.73 |

### O=C(/C=C(/O)[SiH3])C[SiH3]

| conformer | shape | energy above the lowest (kJ/mol) |
| --- | --- | --- |
| 1 | O1-C2-C3-C4 0°; C3-C4-O5-H10 -180°; O1-C2-C7-Si8 -92° | 0.00 |
| 2 | O1-C2-C3-C4 0°; C3-C4-O5-H10 180°; O1-C2-C7-Si8 -1° | 5.85 |

### CS[C@@]1(C(C)(C)P(C)C)CCCC[C@@H]1N

| conformer | shape | energy above the lowest (kJ/mol) |
| --- | --- | --- |
| 1 | C1-S2-C3-C4 -88°; S2-C3-C4-C5 49°; C3-C4-P7-C8 170°; C13-C14-N15-H40 -175°; S2 on C3 axial; C4 on C3 equatorial; N15 on C14 axial | 0.00 |
| 2 | C1-S2-C3-C4 -89°; S2-C3-C4-C5 168°; C3-C4-P7-C8 100°; C13-C14-N15-H40 77°; S2 on C3 axial; C4 on C3 equatorial; N15 on C14 axial | 8.30 |
| 3 | C1-S2-C3-C4 -164°; S2-C3-C4-C5 76°; C3-C4-P7-C8 -164°; C13-C14-N15-H40 173°; S2 on C3 equatorial; C4 on C3 axial; N15 on C14 equatorial | 9.25 |
| 4 | C1-S2-C3-C4 -69°; S2-C3-C4-C5 -153°; C3-C4-P7-C8 92°; C13-C14-N15-H40 51°; S2 on C3 equatorial; C4 on C3 axial; N15 on C14 equatorial | 16.89 |

### CS[C@@]1(C(C)(C)P(C)C)CCCC[C@H]1N

| conformer | shape | energy above the lowest (kJ/mol) |
| --- | --- | --- |
| 1 | C1-S2-C3-C4 -90°; S2-C3-C4-C5 53°; C3-C4-P7-C8 -92°; C13-C14-N15-H40 46° | 0.00 |
| 2 | C1-S2-C3-C4 49°; S2-C3-C4-C5 -79°; C3-C4-P7-C8 -90°; C13-C14-N15-H40 -68° | 3.65 |
| 3 | C1-S2-C3-C4 83°; S2-C3-C4-C5 -55°; C3-C4-P7-C8 -162°; C13-C14-N15-H40 49° | 3.69 |
| 4 | C1-S2-C3-C4 84°; S2-C3-C4-C5 70°; C3-C4-P7-C8 92°; C13-C14-N15-H40 26°; S2 on C3 equatorial; C4 on C3 axial; N15 on C14 axial | 4.13 |
| 5 | C1-S2-C3-C4 85°; S2-C3-C4-C5 -174°; C3-C4-P7-C8 93°; C13-C14-N15-H40 169° | 7.45 |